# Reaction enthalpies from bond strengths (computed, isolated molecules, 298.15 K, bond dissociation enthalpies in kcal/mol, ±0.5 kcal/mol)

COC(=S)CC(=O)O + C -> COC(=O)CC(=S)OC + [H][H]; broken O-H in COC(=S)CC(=O)O 110.3, C-H in C 104.7; formed O-C in COC(=O)CC(=S)OC 88.6, H-H in [H][H] 104.1; ΔH 215.0 - 192.7 = 22.3 kcal/mol

COC(=S)CC1CC1 + N -> NCOC(=S)CC1CC1 + [H][H]; broken C-H in COC(=S)CC1CC1 99.5, N-H in N 107.2; formed C-N in NCOC(=S)CC1CC1 92.2, H-H in [H][H] 104.1; ΔH 206.7 - 196.3 = 10.4 kcal/mol